# Conformers of CCOC(=O)[C@H](N)CN (calculated, isolated molecules, atoms numbered as in the SMILES, hydrogens last, from a machine-learned potential, ±0.4 kJ/mol)

conformer,shape,ΔE (kJ/mol)
1,C1-C2-O3-C4 179°; C2-O3-C4-O5 1°; O3-C4-C6-N7 -162°; C4-C6-N7-H16 75°; C4-C6-C8-N9 -176°,0.0
2,C1-C2-O3-C4 180°; C2-O3-C4-O5 -1°; O3-C4-C6-N7 -47°; C4-C6-N7-H16 -72°; C4-C6-C8-N9 64°,0.1
3,C1-C2-O3-C4 177°; C2-O3-C4-O5 0°; O3-C4-C6-N7 -167°; C4-C6-N7-H16 -37°; C4-C6-C8-N9 -173°,0.4
4,C1-C2-O3-C4 177°; C2-O3-C4-O5 1°; O3-C4-C6-N7 -157°; C4-C6-N7-H16 -37°; C4-C6-C8-N9 179°,4.4
5,C1-C2-O3-C4 -177°; C2-O3-C4-O5 -1°; O3-C4-C6-N7 -49°; C4-C6-N7-H16 54°; C4-C6-C8-N9 -69°,7.3